Conformers, calculated (gas phase, atoms numbered as in the SMILES, hydrogens last, ±0.4 kJ/mol):

**NCC[C@H](Br)[C@H]1CO1**

conformer	shape	ΔE (kJ/mol)
1	H9-N1-C2-C3 -85°; N1-C2-C3-C4 55°; C2-C3-C4-Br5 178°; C3-C4-C6-C7 -152°	0.0
2	H9-N1-C2-C3 -160°; N1-C2-C3-C4 -51°; C2-C3-C4-Br5 -58°; C3-C4-C6-C7 -146°	2.7
3	H9-N1-C2-C3 -159°; N1-C2-C3-C4 -76°; C2-C3-C4-Br5 -176°; C3-C4-C6-C7 -156°; hydrogen bond N1-H···O8 2.11 Å	3.5
4	H9-N1-C2-C3 51°; N1-C2-C3-C4 57°; C2-C3-C4-Br5 178°; C3-C4-C6-C7 -152°	3.8
5	H9-N1-C2-C3 69°; N1-C2-C3-C4 -56°; C2-C3-C4-Br5 -62°; C3-C4-C6-C7 -145°	4.2

**NCC[C@H](Br)[C@@H]1CO1**

conformer	shape	ΔE (kJ/mol)
1	H9-N1-C2-C3 170°; N1-C2-C3-C4 -60°; C2-C3-C4-Br5 -72°; C3-C4-C6-C7 25°	0.0
2	H9-N1-C2-C3 83°; N1-C2-C3-C4 -53°; C2-C3-C4-Br5 -58°; C3-C4-C6-C7 -93°	1.0
3	H9-N1-C2-C3 64°; N1-C2-C3-C4 57°; C2-C3-C4-Br5 -176°; C3-C4-C6-C7 -95°	1.9
4	H9-N1-C2-C3 85°; N1-C2-C3-C4 -52°; C2-C3-C4-Br5 -59°; C3-C4-C6-C7 32°	3.7
5	H9-N1-C2-C3 165°; N1-C2-C3-C4 -62°; C2-C3-C4-Br5 -69°; C3-C4-C6-C7 139°	4.8

**NCC[C@H](Br)CO**

conformer	shape	ΔE (kJ/mol)
1	H8-N1-C2-C3 -76°; N1-C2-C3-C4 -61°; C2-C3-C4-Br5 -68°; C3-C4-C6-O7 57°; C4-C6-O7-H17 61°	0.0
2	H8-N1-C2-C3 -176°; N1-C2-C3-C4 55°; C2-C3-C4-Br5 178°; C3-C4-C6-O7 53°; C4-C6-O7-H17 63°	1.0
3	H8-N1-C2-C3 166°; N1-C2-C3-C4 -84°; C2-C3-C4-Br5 176°; C3-C4-C6-O7 48°; C4-C6-O7-H17 -77°; hydrogen bond O7-H···N1 1.99 Å	1.7
4	H8-N1-C2-C3 -53°; N1-C2-C3-C4 -55°; C2-C3-C4-Br5 -59°; C3-C4-C6-O7 -175°; C4-C6-O7-H17 -60°	3.1
5	H8-N1-C2-C3 174°; N1-C2-C3-C4 -177°; C2-C3-C4-Br5 -67°; C3-C4-C6-O7 -177°; C4-C6-O7-H17 -60°	4.0

**NCC[C@H](Br)c1ccc(C(F)(F)F)cc1**

conformer	shape	ΔE (kJ/mol)
1	H16-N1-C2-C3 -174°; N1-C2-C3-C4 58°; C2-C3-C4-Br5 -177°; C3-C4-C6-C7 -114°; C8-C9-C10-F11 -154°	0.0
2	H16-N1-C2-C3 -76°; N1-C2-C3-C4 -60°; C2-C3-C4-Br5 -67°; C3-C4-C6-C7 -120°; C8-C9-C10-F11 -100°	1.1
3	H16-N1-C2-C3 -83°; N1-C2-C3-C4 56°; C2-C3-C4-Br5 -179°; C3-C4-C6-C7 51°; C8-C9-C10-F11 -91°	5.3
4	H16-N1-C2-C3 -67°; N1-C2-C3-C4 178°; C2-C3-C4-Br5 -176°; C3-C4-C6-C7 -125°; C8-C9-C10-F11 147°	6.7
5	H16-N1-C2-C3 -173°; N1-C2-C3-C4 -176°; C2-C3-C4-Br5 -64°; C3-C4-C6-C7 -121°; C8-C9-C10-F11 -101°	6.9

**NCC[C@H](Br)c1ccc(N)cc1**

conformer	shape	ΔE (kJ/mol)
1	H13-N1-C2-C3 -172°; N1-C2-C3-C4 61°; C2-C3-C4-Br5 -174°; C3-C4-C6-C7 -120°; C8-C9-N10-H22 -27°	0.0
2	H13-N1-C2-C3 -75°; N1-C2-C3-C4 -62°; C2-C3-C4-Br5 -69°; C3-C4-C6-C7 -130°; C8-C9-N10-H22 -156°	1.1
3	H13-N1-C2-C3 51°; N1-C2-C3-C4 60°; C2-C3-C4-Br5 -178°; C3-C4-C6-C7 52°; C8-C9-N10-H22 157°	4.4
4	H13-N1-C2-C3 -67°; N1-C2-C3-C4 179°; C2-C3-C4-Br5 -175°; C3-C4-C6-C7 -132°; C8-C9-N10-H22 -156°	4.8
5	H13-N1-C2-C3 -178°; N1-C2-C3-C4 176°; C2-C3-C4-Br5 -176°; C3-C4-C6-C7 -126°; C8-C9-N10-H22 -26°	5.6